A distorted molecule, calculated positions (bohr) and forces (hartree/bohr, ±0.00018). Atoms in the order of the SMILES, hydrogens last

C[Si](C)(C)[C@@H]1CC[C@@H](C(N)=O)CC1:

Energy above the relaxed shape: 0.0831 hartree

atom x y z Fx Fy Fz
C1 -3.103 2.065 5.661 0.0534 0.0420 -0.0743
Si2 -3.260 -0.339 2.896 0.0099 0.0171 0.0388
C3 -2.264 -3.430 4.332 -0.0087 -0.0263 -0.0194
C4 -6.567 -0.451 1.753 0.0519 0.0325 0.0041
C5 -1.030 0.594 0.331 0.0051 0.0814 0.0179
C6 -0.988 -1.152 -1.735 0.0071 -0.0702 -0.0428
C7 0.716 -0.389 -3.953 0.0172 0.0006 -0.0054
C8 3.547 0.047 -3.095 -0.0518 0.0232 0.0328
C9 5.000 1.071 -5.270 0.0863 -0.1817 0.0985
N10 7.249 -0.410 -5.687 -0.0156 0.0860 -0.0592
O11 4.441 2.731 -6.441 -0.0465 0.1521 -0.1061
C12 3.515 2.082 -0.864 -0.0682 -0.0554 -0.0289
C13 1.685 1.094 1.255 0.0148 0.0321 0.0080
H14 -4.434 1.652 6.992 -0.0355 -0.0067 0.0393
H15 -3.421 4.063 4.749 -0.0017 -0.0348 0.0200
H16 -1.153 2.264 6.470 -0.0185 -0.0084 -0.0032
H17 -2.599 -4.995 2.811 0.0102 0.0230 0.0291
H18 -0.244 -3.446 4.977 -0.0207 -0.0018 -0.0055
H19 -3.588 -3.852 5.930 0.0149 0.0017 -0.0111
H20 -6.659 -1.808 0.405 -0.0123 -0.0415 -0.0435
H21 -7.821 -0.702 3.163 -0.0413 -0.0204 0.0512
H22 -7.086 1.331 1.047 -0.0025 0.0250 -0.0194
H23 -1.681 2.595 -0.494 0.0064 -0.0369 0.0174
H24 -0.346 -3.098 -1.060 -0.0046 0.0202 -0.0048
H25 -2.898 -1.515 -2.437 0.0001 0.0014 -0.0039
H26 -0.095 1.403 -4.725 0.0116 -0.0149 -0.0019
H27 0.921 -1.908 -5.433 -0.0154 0.0164 0.0112
H28 4.151 -1.753 -2.283 0.0093 0.0016 -0.0059
H29 7.595 -1.905 -4.720 0.0133 -0.0341 0.0189
H30 8.376 0.322 -7.188 -0.0186 -0.0263 0.0354
H31 5.301 2.259 -0.217 0.0585 0.0107 0.0254
H32 2.816 3.813 -1.642 -0.0028 0.0124 -0.0030
H33 2.467 -0.620 2.100 0.0014 -0.0004 0.0001
H34 1.765 2.636 2.734 -0.0066 -0.0197 -0.0101